Calculated reaction energies (isolated molecules, 298.15 K, ±3 kJ/mol)

reaction,heat of reaction (kJ/mol)
CC(C)(C)COCCl + O ⇌ CC(C)(C)COCO + Cl,6.7
CC(C)(C)COCN + C ⇌ CC + CC(C)COCN,22.7
CC(C)(C)COCS + ClCl ⇌ CC(C)(C)C(Cl)OCS + Cl,-142.7
CC(C)COCC#N + ClCl ⇌ CC(C)COC(Cl)C#N + Cl,-115.7
CC(C)COCC(=O)O + C ⇌ CC(C)C + COCC(=O)O,24.5
CC(C)COCC(F)(F)F + ClCl ⇌ CC(C)(Cl)COCC(F)(F)F + Cl,-137.4
CC(C)COCC(F)F + C ⇌ CCOCC(C)C + FCF,27.0
CC(C)COCC(N)=O + O ⇌ CC(C)COCC(=O)O + N,17.1
CC(C)COCC1CC1 + ClCl ⇌ CC(C)COCC1(Cl)CC1 + Cl,-125.3
CC(C)COCCN + ClCl ⇌ CC(CCl)COCCN + Cl,-120.5
CC(C)COCCO + C ⇌ CCOCC(C)C + CO,27.6
CC(C)COCCc1ccccc1 + ClCl ⇌ CC(C)COCCc1ccc(Cl)cc1 + Cl,-124.2